Reaction enthalpies from bond strengths (calculated, isolated molecules, 298.15 K, bond dissociation enthalpies in kcal/mol, ±0.5 kcal/mol):

CC(Br)CN + Cl (hydrogen chloride) → CCl (chloromethane) + NCCBr: ΔH 10.5 kcal/mol
  broken: C-C in CC(Br)CN 90.3, Cl-H in Cl (hydrogen chloride) 103.0
  formed: C-Cl in CCl (chloromethane) 83.6, C-H in NCCBr 99.2

C=CCC(O)(OC)c1cccs1 + Br (hydrogen bromide) → C=CCBr + COC(O)c1cccs1: ΔH 10.4 kcal/mol
  broken: C-C in C=CCC(O)(OC)c1cccs1 65.9, Br-H in Br (hydrogen bromide) 87.2
  formed: C-Br in C=CCBr 56.1, C-H in COC(O)c1cccs1 86.6

C=COCCC#N + O (water) → N#CCCO + C=CO (vinyl alcohol): ΔH 3.9 kcal/mol
  broken: C-O in C=COCCC#N 66.4, O-H in O (water) 118.6
  formed: C-O in N#CCCO 95.6, O-H in C=CO (vinyl alcohol) 85.5

CCCC(C)F + C (methane) → CCCC (butane) + CCF: ΔH 7.3 kcal/mol
  broken: C-C in CCCC(C)F 91.2, C-H in C (methane) 104.7
  formed: C-C in CCCC (butane) 89.4, C-H in CCF 99.2

C=C(C)CC(=O)OP(=O)(O)O + O (water) → O=C(CO)OP(=O)(O)O + C=CC (propene): ΔH 15.9 kcal/mol
  broken: C-C in C=C(C)CC(=O)OP(=O)(O)O 94.3, O-H in O (water) 118.6
  formed: C-O in O=C(CO)OP(=O)(O)O 89.4, C-H in C=CC (propene) 107.6